## Heats of reaction, computed (gas phase, 298.15 K, ±3 kJ/mol)

reaction	heat of reaction (kJ/mol)	Gibbs energy of reaction (kJ/mol)
Sc1cccc2ccc(Cl)cc12 + nitric acid, O[N+](=O)[O-] ⇌ O=[N+]([O-])c1cc(Cl)cc2c(S)cccc12 + water, O	-105	-99
Sc1cccc2ccc(Cl)cc12 + nitric acid, O[N+](=O)[O-] ⇌ O=[N+]([O-])c1cc(S)c2cc(Cl)ccc2c1 + water, O	-123	-117
Sc1cccc2ccc(Cl)cc12 + chlorine, ClCl ⇌ Sc1cccc2ccc(Cl)c(Cl)c12 + hydrogen chloride, Cl	-76	-73
Sc1cccc2ccc(Cl)cc12 + chlorine, ClCl ⇌ Sc1c(Cl)ccc2ccc(Cl)cc12 + hydrogen chloride, Cl	-123	-121
CN(C)CNC(=O)C(CO)CCN + chlorine, ClCl ⇌ CN(C)CNC(=O)C(CO)CC(N)Cl + hydrogen chloride, Cl	-144	-138
CN(C)CNC(=O)C(CO)CCN + chlorine, ClCl ⇌ CN(C)CNC(=O)C(CO)C(Cl)CN + hydrogen chloride, Cl	-126	-122
CN(C)CNC(=O)C(CO)CCN ⇌ CN(C)CNC(=O)C(C=O)CCN + hydrogen, [H][H]	78	41
CN(C)CNC(=O)C(CO)CCN + methane, C ⇌ CCCN + CN(C)CNC(=O)CCO	18	5
C=COCC=C[SiH3] + hydrogen, [H][H] ⇌ C=COCCC[SiH3]	-122	-86
C=COCC=C[SiH3] + hydrogen bromide, Br ⇌ C=COCC(Br)C[SiH3]	-75	-28
C=COCC=C[SiH3] + hydrogen chloride, Cl ⇌ CC(Cl)OCC=C[SiH3]	-73	-29
C=COCC=C[SiH3] + water, O ⇌ CC(O)OCC=C[SiH3]	-68	-22
O=P(O)(O)Oc1cccc(F)c1 + nitric acid, O[N+](=O)[O-] ⇌ O=[N+]([O-])c1ccc(F)cc1OP(=O)(O)O + water, O	-114	-103
O=P(O)(O)Oc1cccc(F)c1 + nitric acid, O[N+](=O)[O-] ⇌ O=[N+]([O-])c1ccc(OP(=O)(O)O)cc1F + water, O	-95	-89
O=P(O)(O)Oc1cccc(F)c1 + chlorine, ClCl ⇌ O=P(O)(O)Oc1cccc(F)c1Cl + hydrogen chloride, Cl	-103	-101
O=P(O)(O)Oc1cccc(F)c1 + chlorine, ClCl ⇌ O=P(O)(O)Oc1cc(F)ccc1Cl + hydrogen chloride, Cl	-112	-108
COc1ccsc1CN + methane, C ⇌ methylamine, CN + COc1ccsc1C	20	9
COc1ccsc1CN + chlorine, ClCl ⇌ COc1cc(Cl)sc1CN + hydrogen chloride, Cl	-106	-105
COc1ccsc1CN + nitric acid, O[N+](=O)[O-] ⇌ COc1c([N+](=O)[O-])csc1CN + water, O	-108	-101
COc1ccsc1CN + chlorine, ClCl ⇌ COc1ccsc1C(N)Cl + hydrogen chloride, Cl	-140	-135
C#CCN=C=S + methane, C ⇌ propyne, C#CC + CN=C=S	-5	-10
C#CCN=C=S + methane, C ⇌ acetylene, C#C + CCN=C=S	8	9
C#CCN=C=S + hydrogen, [H][H] ⇌ C=CCN=C=S	-183	-145
C#CCN=C=S + chlorine, ClCl ⇌ C#CC(Cl)N=C=S + hydrogen chloride, Cl	-102	-98